Calculated geometry (gas phase, Å, at the energy minimum)

32
C9H14N4O2S3
H -0.373 -2.833 1.647
S 0.849 -0.124 2.102
H -1.815 -0.492 1.471
H 0.846 3.557 0.054
H -1.213 1.530 2.800
H 0.497 -4.137 0.834
N -1.648 -1.423 -3.708
H -0.099 1.598 -1.073
H 1.656 -1.934 0.523
H -2.083 0.518 0.046
C 0.458 2.728 0.641
O 2.717 0.380 -0.397
C 0.782 -2.201 -0.058
S -0.672 -2.316 -2.647
C -0.072 -3.221 0.676
N 0.054 -0.975 -0.391
C -0.021 0.201 0.531
H -2.791 1.724 2.042
C -1.489 0.413 0.951
H 2.094 -0.061 1.618
H 3.163 2.032 -1.876
N -1.337 0.035 -2.041
C 0.530 1.444 -0.195
C -0.626 -0.976 -1.557
H -0.966 -3.469 0.105
C -1.725 1.625 1.844
H 1.051 2.635 1.550
N -1.879 -0.265 -3.237
H 1.158 -2.612 -0.997
O 2.254 2.203 -1.599
S -1.239 3.170 1.050
C 1.937 1.247 -0.710

Structure: CCN(c1nnns1)[C@]1(S)CCSC[C@H]1C(=O)O

32
C9H14N4O2S3
C 1.451 2.553 0.632
H -1.298 -2.194 2.073
O -2.796 1.327 -1.009
N -0.291 -1.762 -2.074
H -1.044 2.765 -2.014
H 1.608 -0.548 -2.320
C 0.699 0.266 -0.285
H -0.666 0.368 -1.945
S 2.192 0.197 -1.369
C -0.479 0.937 -1.035
H 1.559 -1.116 1.814
H 2.299 2.630 -0.048
S 0.064 3.475 -0.056
O -1.923 0.555 0.898
C -0.191 2.380 -1.461
S -0.635 -3.598 -0.390
C -0.421 -1.675 2.458
C -0.144 -1.990 -0.774
C 0.704 -1.664 1.436
H -0.728 -0.668 2.723
C -1.771 0.903 -0.244
H -3.583 1.298 -0.450
H -0.082 -2.195 3.354
C 1.123 1.095 0.940
H 2.023 0.657 1.371
H 1.061 -2.680 1.258
H 1.722 3.054 1.560
N -1.010 -3.877 -2.018
H 0.321 1.052 1.675
H 0.684 2.402 -2.108
N -0.775 -2.843 -2.719
N 0.327 -1.106 0.129

Structure: CCN(c1nnns1)[C@]1(S)CCSC[C@@H]1C(=O)O

18
C7H8O2S
H -1.099 2.554 1.032
H -0.439 -2.335 1.870
C 0.198 -1.208 0.133
H -0.751 5.382 -0.884
H 1.560 -5.227 -0.748
C -0.586 2.393 0.095
H 0.704 -1.276 -0.825
C -0.273 -0.006 0.526
O -0.918 4.677 -0.246
C 0.533 -3.619 0.551
C 0.069 -2.411 0.917
O 0.157 3.549 -1.860
H 0.396 -4.475 1.195
C -0.131 1.184 -0.272
H -0.782 0.083 1.481
S 1.377 -3.921 -0.954
C -0.393 3.554 -0.786
H 0.376 1.100 -1.228

Structure: O=C(O)/C=C/C=C/C=C\S